Isomers of C7H11Br, calculated (gas phase, 298.15 K, machine-learned potential, ±0.8 kJ/mol)

{"isomer": "Br[C@@H]1CC[C@H]1C1CC1", "enthalpy_above_the_lowest_of_these_kj_per_mol": 0.0}
{"isomer": "Br[C@@H]1CC[C@@H]1C1CC1", "enthalpy_above_the_lowest_of_these_kj_per_mol": 6.2}